## Computed conformers of CN(C)[C@@H]1CCCSC[C@@H]1Sc1nnn[nH]1 (gas phase, atoms numbered as in the SMILES, hydrogens last, from a machine-learned potential, ±0.1 kcal/mol)

conformer	shape	energy above the lowest (kcal/mol)
1	C1-N2-C4-C5 -65°; C9-C10-S11-C12 -88°; C10-S11-C12-N13 109°; hydrogen bond N16-H···N2 2.02 Å	0.00
2	C1-N2-C4-C5 -66°; C9-C10-S11-C12 69°; C10-S11-C12-N13 10°	1.77
3	C1-N2-C4-C5 70°; C9-C10-S11-C12 77°; C10-S11-C12-N13 2°	4.53
4	C1-N2-C4-C5 -170°; C9-C10-S11-C12 -68°; C10-S11-C12-N13 53°	5.12